## Computed proton affinities (gas phase, 298.15 K, ±2 kJ/mol)

### c1cc(C2CO2)ncn1

{"ion_formed": "c1cc(C2CO2)[nH+]cn1", "atom": "N", "proton_affinity_kj_per_mol": 905.5}
{"ion_formed": "c1cc(C2CO2)nc[nH+]1", "atom": "N", "proton_affinity_kj_per_mol": 900.4}

### COc1cccnc1S

{"ion_formed": "COc1ccc[nH+]c1S", "atom": "N", "proton_affinity_kj_per_mol": 942.1}
{"ion_formed": "COc1cccnc1[SH2+]", "atom": "S", "proton_affinity_kj_per_mol": 805.2}
{"ion_formed": "C[OH+]c1cccnc1S", "atom": "O", "proton_affinity_kj_per_mol": 776.2}

### CSC=C=CC1CC1

{"ion_formed": "C[SH+]C=C=CC1CC1", "atom": "S", "proton_affinity_kj_per_mol": 840.2}

### NCCOC(=O)NCF

{"ion_formed": "[NH3+]CCOC(=O)NCF", "atom": "N", "proton_affinity_kj_per_mol": 949.9}

### NS(=O)(=O)c1nnsn1

{"ion_formed": "NS(=O)(=O)c1nsn[nH+]1", "atom": "N", "proton_affinity_kj_per_mol": 816.0}
{"ion_formed": "NS(=O)(=O)c1nns[nH+]1", "atom": "N", "proton_affinity_kj_per_mol": 770.3}
{"ion_formed": "NS(=O)(=O)c1n[nH+]sn1", "atom": "N", "proton_affinity_kj_per_mol": 765.5}
{"ion_formed": "NS(=O)(=[OH+])c1nnsn1", "atom": "O", "proton_affinity_kj_per_mol": 758.3}

### SC=C=CCS

{"ion_formed": "SC=C=CC[SH2+]", "atom": "S", "proton_affinity_kj_per_mol": 794.1}
{"ion_formed": "SCC=C=C[SH2+]", "atom": "S", "proton_affinity_kj_per_mol": 788.0}

### CC#CCC(N)=O

{"ion_formed": "CC#CCC(N)=[OH+]", "atom": "O", "proton_affinity_kj_per_mol": 877.2}

### COCN(C)C(=O)CS

{"ion_formed": "COCN(C)C(=[OH+])CS", "atom": "O", "proton_affinity_kj_per_mol": 911.0}
{"ion_formed": "COCN(C)C(=O)C[SH2+]", "atom": "S", "proton_affinity_kj_per_mol": 820.6}

### Nc1cnccc1CO

{"ion_formed": "Nc1c[nH+]ccc1CO", "atom": "N", "proton_affinity_kj_per_mol": 963.1}
{"ion_formed": "[NH3+]c1cnccc1CO", "atom": "N", "proton_affinity_kj_per_mol": 890.3}

### N#CCC(CN)C(=O)O

{"ion_formed": "N#CCC(C[NH3+])C(=O)O", "atom": "N", "proton_affinity_kj_per_mol": 924.5}
{"ion_formed": "[NH+]#CCC(CN)C(=O)O", "atom": "N", "proton_affinity_kj_per_mol": 822.6}